## Calculated proton affinities (isolated molecules, 298.15 K, ±2 kJ/mol)

### CN(C)c1cc(C2CC2)on1

ion formed: atom; proton affinity (kJ/mol)
CN(C)c1cc(C2CC2)o[nH+]1: N; 948.2
C[NH+](C)c1cc(C2CC2)on1: N; 907.2

### CCc1cccnc1OC

CCc1ccc[nH+]c1OC: N; 935.7
CCc1cccnc1[OH+]C: O; 788.5

### CC1CCC(=O)C(F)C1

CC1CCC(=[OH+])C(F)C1: O; 834.0